**Enthalpies of isomers, calculated (isolated molecules, 298.15 K, machine-learned potential, ±1.1 kJ/mol)**

C8H9NO2

isomer,enthalpy above the lowest of these (kJ/mol)
C#C[C@@H]1CC[C@@H](C(N)=O)C1=O,0
C#C[C@@H]1CC[C@H](C(N)=O)C1=O,0

C12H15N3O6S2

isomer,enthalpy above the lowest of these (kJ/mol)
C[C@@H]1CC[C@@](C(N)=O)(S(=O)(=O)c2onc(C#N)c2S(C)(=O)=O)C1,0
C[C@@H]1CC[C@](C(N)=O)(S(=O)(=O)c2onc(C#N)c2S(C)(=O)=O)C1,0

C9H19N3O2S

isomer,enthalpy above the lowest of these (kJ/mol)
CC(=O)N[C@@]1(N(C)C)OCS[C@H]1N(C)C,0
CC(=O)N[C@@]1(N(C)C)OCS[C@@H]1N(C)C,10

C13H15NOS

isomer,enthalpy above the lowest of these (kJ/mol)
C[S@@](=O)/C=C/C=C/C=C/c1ccc(N)cc1,0
C[S@@](=O)/C=C/C=C\C=C\c1ccc(N)cc1,5
C[S@@](=O)\C=C/C=C/C=C/c1ccc(N)cc1,10
C[S@@](=O)/C=C/C=C/C=C\c1ccc(N)cc1,11